Vibrations, calculated (isolated molecules, harmonic):

CSCc1nscc1/N=C/c1cccnc1, C11H11N3S2

Frequencies (harmonic, cm-1): 24, 29, 52, 68, 79, 96, 132, 166, 184, 218, 240, 267, 309, 363, 387, 402, 469, 505, 539, 571, 618, 636, 679, 714, 719, 744, 774, 791, 814, 820, 824, 871, 899, 901, 944, 978, 982, 1002, 1012, 1014, 1043, 1057, 1124, 1155, 1165, 1210, 1218, 1258, 1269, 1281, 1355, 1361, 1382, 1414, 1442, 1451, 1473, 1477, 1490, 1519, 1558, 1617, 1640, 1681, 3038, 3045, 3071, 3134, 3137, 3148, 3155, 3178, 3201, 3215, 3242
Zero-point energy: 127.3 kcal/mol
Entropy at 298.15 K (vibrations below 60 cm^-1 counted as 60): 526.4 J/(mol K)
Rotational constants (GHz): 0.728, 0.219, 0.184

CS(=O)(=O)[C@@H]1C[C@@H]2CCCN[C@H]2CC[C@@]1(O)Cl, C11H20ClNO3S

Frequencies (harmonic, cm-1): 23, 60, 73, 101, 139, 170, 211, 213, 231, 253, 257, 281, 293, 304, 337, 355, 362, 372, 394, 431, 448, 461, 483, 491, 533, 548, 572, 590, 669, 688, 750, 784, 796, 796, 845, 883, 893, 903, 908, 970, 981, 991, 993, 1022, 1049, 1059, 1075, 1106, 1123, 1124, 1139, 1151, 1158, 1170, 1180, 1199, 1223, 1235, 1246, 1268, 1291, 1298, 1308, 1337, 1343, 1350, 1351, 1358, 1370, 1382, 1386, 1390, 1396, 1409, 1426, 1455, 1463, 1480, 1485, 1486, 1494, 1495, 1503, 1509, 1512, 2884, 2937, 3004, 3015, 3035, 3041, 3054, 3061, 3067, 3073, 3077, 3084, 3086, 3093, 3111, 3119, 3166, 3206, 3519, 3598
Zero-point energy: 198.5 kcal/mol
Entropy at 298.15 K (vibrations below 60 cm^-1 counted as 60): 531.7 J/(mol K)
Rotational constants (GHz): 0.630, 0.272, 0.219

C=CCCBc1ccccc1, C10H13B

Frequencies (harmonic, cm-1): 18, 37, 77, 107, 141, 205, 266, 335, 358, 404, 426, 447, 547, 624, 627, 672, 705, 752, 800, 869, 872, 899, 934, 936, 962, 980, 999, 1014, 1017, 1021, 1026, 1049, 1070, 1115, 1127, 1174, 1175, 1202, 1231, 1279, 1315, 1321, 1347, 1351, 1378, 1436, 1459, 1470, 1497, 1526, 1616, 1643, 1692, 2570, 2979, 3031, 3054, 3082, 3135, 3145, 3174, 3177, 3186, 3196, 3205, 3235
Zero-point energy: 126.8 kcal/mol
Entropy at 298.15 K (vibrations below 60 cm^-1 counted as 60): 433.9 J/(mol K)
Rotational constants (GHz): 2.488, 0.494, 0.466